Isomers (calculated, isolated molecules, 298.15 K)

C4H10O3S (±0.8 kJ/mol):

| isomer | enthalpy above the lowest of these (kJ/mol) |
| --- | --- |
| OCC[C@@H](O)[C@H](O)S | 0.0 |
| OCC[C@@H](O)[C@@H](O)S | 0.7 |

C8H8O2 (±0.8 kJ/mol):

| isomer | enthalpy above the lowest of these (kJ/mol) |
| --- | --- |
| O/C=C\Oc1ccccc1 | 0.0 |
| O/C=C/Oc1ccccc1 | 17.6 |

C11H22FNOS (±1 kJ/mol):

| isomer | enthalpy above the lowest of these (kJ/mol) |
| --- | --- |
| CCO[C@@H]1[C@H](N(C)C)CCC[C@@]1(F)SC | 2.2 |
| CCO[C@@H]1[C@H](N(C)C)CCC[C@]1(F)SC | 2.6 |
| CCO[C@@H]1[C@@H](N(C)C)CCC[C@@]1(F)SC | 7.6 |
| CCO[C@@H]1[C@@H](N(C)C)CCC[C@]1(F)SC | 0.0 |

C9H12O3S (±2 kJ/mol):

| isomer | enthalpy above the lowest of these (kJ/mol) |
| --- | --- |
| CC(=O)O\C=C/C=C/C=C/[S@@](C)=O | 17.0 |
| CC(=O)/C=C/C=C/C=C/S(C)(=O)=O | 0.0 |